Enthalpies of isomers (calculated, gas phase, 298.15 K, ±0.009 eV)

**C4H9NO2S**

isomer: relative enthalpy (eV)
N[C@](O)(S)C[C@@H]1CO1: 0.000
N[C@](O)(S)C[C@H]1CO1: 0.034

**C11H13NO3**

C=C[C@H](N/C=C\OC(C)=O)c1ccco1: 0.000
C=C[C@H](N/C=C/OC(C)=O)c1ccco1: 0.052